Computed conformers (gas phase, atoms numbered as in the SMILES, hydrogens last, machine-learned potential, ±0.4 kJ/mol):

**O=C(/C=C/c1ccncc1)OCOC(F)(F)F**

conformer: shape | ΔE (kJ/mol)
1: O1-C2-C3-C4 -175°; C3-C4-C5-C6 -170°; O1-C2-O11-C12 5°; C2-O11-C12-O13 83°; O11-C12-O13-C14 86° | 0.0
2: O1-C2-C3-C4 -179°; C3-C4-C5-C6 175°; O1-C2-O11-C12 3°; C2-O11-C12-O13 81°; O11-C12-O13-C14 86° | 0.1
3: O1-C2-C3-C4 -1°; C3-C4-C5-C6 174°; O1-C2-O11-C12 0°; C2-O11-C12-O13 176°; O11-C12-O13-C14 -92° | 3.3
4: O1-C2-C3-C4 2°; C3-C4-C5-C6 -178°; O1-C2-O11-C12 -4°; C2-O11-C12-O13 -84°; O11-C12-O13-C14 176° | 4.7
5: O1-C2-C3-C4 177°; C3-C4-C5-C6 -8°; O1-C2-O11-C12 -1°; C2-O11-C12-O13 176°; O11-C12-O13-C14 89° | 4.8

**O=C(/C=C\c1ccncc1)OCOC(F)(F)F**

1: O1-C2-C3-C4 -7°; C3-C4-C5-C6 -35°; O1-C2-O11-C12 4°; C2-O11-C12-O13 80°; O11-C12-O13-C14 85° | 0.0
2: O1-C2-C3-C4 168°; C3-C4-C5-C6 128°; O1-C2-O11-C12 2°; C2-O11-C12-O13 84°; O11-C12-O13-C14 84° | 3.9
3: O1-C2-C3-C4 -176°; C3-C4-C5-C6 86°; O1-C2-O11-C12 -4°; C2-O11-C12-O13 -81°; O11-C12-O13-C14 -77° | 4.1
4: O1-C2-C3-C4 3°; C3-C4-C5-C6 -37°; O1-C2-O11-C12 -1°; C2-O11-C12-O13 178°; O11-C12-O13-C14 90° | 5.5
5: O1-C2-C3-C4 0°; C3-C4-C5-C6 -41°; O1-C2-O11-C12 0°; C2-O11-C12-O13 -178°; O11-C12-O13-C14 -93° | 5.5